## Torsional energies (calculated, gas phase, the rest relaxed at each angle, atoms numbered as in the SMILES, hydrogens last, ±0.1 kcal/mol)

### CC(=S)OCF

C2-O4-C5-F6 angle (degrees)	relative energy (kcal/mol)
0	7.5
60	0.6
120	2.9
180	3.4
240	2.9
300	0.6

### CC1=CCC[C@@H]1C(=O)O

C5-C6-C7-O8 angle (degrees)	relative energy (kcal/mol)
0	0.3
60	1.9
120	0.8
180	1.0
240	1.0
300	1.0